Reaction thermochemistry (computed, isolated molecules, 298.15 K, machine-learned potential, ±0.5 kcal/mol)

reaction                                                                       ΔH (kcal/mol)
NCN + hydrogen bromide, Br ⇌ NCBr + ammonia, N                                 -6.4
ethylamine, CCN + fluoroform, FC(F)F ⇌ NCC(F)(F)F + methane, C                 -10.2
ethylamine, CCN + FCF ⇌ NCC(F)F + methane, C                                   -9.7
NCC(N)Cl + hydrogen chloride, Cl ⇌ NCCN + chlorine, ClCl                       37.6
NCO + hydrogen chloride, Cl ⇌ NCCl + water, O                                  -5.1
NC(F)Cl + hydrogen chloride, Cl ⇌ NCF + chlorine, ClCl                         29.6
NC(Cl)OC(F)(F)F + hydrogen chloride, Cl ⇌ NCOC(F)(F)F + chlorine, ClCl         27.4
NCOc1cccc(Cl)c1 + hydrogen chloride, Cl ⇌ NCOc1ccccc1 + chlorine, ClCl         29.6
NCc1ccnc([N+](=O)[O-])c1 + water, O ⇌ NCc1ccncc1 + nitric acid, O[N+](=O)[O-]  29.4
propyne, C#CC + CN(C)N=O ⇌ C#CCN(C)N=O + methane, C                            -0.2
CC(CCl)CN(C)N=O ⇌ C=C(C)CN(C)N=O + hydrogen chloride, Cl                       12.4